## Geometry and vibrations (computed, isolated molecules, Å, at the energy minimum)

### C[C@H]1[C@H](Cl)CC[C@]1(/C=C\c1ccccc1)C(N)=O, C15H18ClNO

Vibrational wavenumbers, cm⁻¹: 15, 50, 58, 76, 92, 112, 156, 166, 176, 197, 219, 228, 281, 315, 338, 358, 405, 413, 415, 445, 469, 507, 518, 538, 559, 596, 624, 632, 701, 710, 718, 735, 762, 783, 797, 821, 853, 861, 917, 938, 955, 990, 993, 1001, 1003, 1009, 1017, 1024, 1049, 1053, 1093, 1105, 1117, 1133, 1164, 1174, 1187, 1204, 1208, 1228, 1244, 1265, 1294, 1301, 1330, 1336, 1341, 1351, 1362, 1383, 1398, 1420, 1447, 1482, 1490, 1504, 1510, 1514, 1532, 1620, 1623, 1650, 1673, 1755, 3033, 3045, 3066, 3070, 3075, 3118, 3120, 3128, 3135, 3137, 3162, 3170, 3186, 3196, 3208, 3229, 3584, 3713
Zero-point energy: 792.3 kJ/mol
Entropy at 298.15 K (vibrations below 60 cm^-1 counted as 60): 549.3 J/(mol K)
Rotational constants (GHz): 0.958, 0.200, 0.197

36
C[C@H]1[C@H](Cl)CC[C@]1(/C=C\c1ccccc1)C(N)=O
H -1.248 2.675 0.800
H -1.438 1.839 3.124
H 4.890 -2.557 -0.829
H 0.432 0.732 -1.934
H 3.819 -1.442 1.105
H -2.961 1.285 -1.323
O 1.380 1.859 0.823
C 3.830 -2.347 -0.842
C -1.787 0.929 2.637
H 1.777 1.751 -1.601
C -2.704 1.321 1.495
H -0.909 -2.232 -1.569
H -1.625 2.394 -1.657
N 0.878 1.395 -1.326
H 3.513 -3.211 -2.783
H -0.733 -0.868 2.001
C -2.381 2.116 -0.924
C 0.653 1.317 0.012
C -0.362 -1.520 -0.960
C 1.694 -2.446 -1.947
H -2.151 -0.561 -0.650
C -0.663 0.644 0.429
C -0.625 0.213 1.932
C -1.743 1.780 0.410
C 3.229 -1.720 0.244
Cl -3.880 2.585 1.951
H 1.419 -0.975 1.093
C 1.080 -1.791 -0.872
H -3.058 2.959 -0.798
C 1.866 -1.446 0.232
H 1.093 -2.738 -2.798
H 0.330 0.499 2.366
C 3.056 -2.714 -1.938
H -2.282 0.312 3.384
C -1.088 -0.514 -0.440
H -3.302 0.476 1.152

### C[C@H]1[C@H](Cl)CC[C@@]1(/C=C\c1ccccc1)C(N)=O, C15H18ClNO

Vibrational wavenumbers, cm⁻¹: 22, 50, 60, 71, 93, 112, 146, 162, 174, 210, 227, 249, 270, 306, 321, 340, 371, 396, 412, 441, 446, 509, 518, 545, 557, 603, 617, 628, 699, 706, 720, 742, 774, 781, 792, 835, 847, 859, 912, 934, 947, 990, 996, 1003, 1005, 1009, 1018, 1028, 1049, 1069, 1092, 1106, 1114, 1130, 1162, 1174, 1189, 1204, 1213, 1221, 1244, 1272, 1295, 1304, 1330, 1339, 1346, 1358, 1362, 1382, 1397, 1419, 1445, 1481, 1482, 1497, 1507, 1514, 1533, 1614, 1624, 1650, 1678, 1743, 3018, 3038, 3058, 3087, 3111, 3115, 3123, 3125, 3128, 3144, 3148, 3174, 3186, 3196, 3208, 3219, 3593, 3731
Zero-point energy: 791.9 kJ/mol
Entropy at 298.15 K (vibrations below 60 cm^-1 counted as 60): 552.0 J/(mol K)
Rotational constants (GHz): 0.757, 0.213, 0.200

36
C[C@H]1[C@H](Cl)CC[C@@]1(/C=C\c1ccccc1)C(N)=O
H 1.720 2.004 -2.352
H -2.679 -3.698 -3.169
H 1.958 -2.338 0.124
C 1.318 -0.414 0.497
C -0.567 2.332 2.088
H -1.456 0.563 2.871
C -1.626 -1.904 -2.633
H -0.800 3.131 1.389
C -1.561 1.191 1.986
H -2.592 1.533 1.933
H 0.417 -4.133 -0.244
C -1.902 -3.265 -2.555
Cl -0.532 3.073 3.715
H -1.363 -5.127 -1.629
C 1.920 2.632 1.553
H -1.692 0.774 -0.134
H 2.221 -0.287 1.086
C -0.162 -3.506 -0.911
C 1.179 -1.614 -0.093
H 2.829 2.103 1.266
H -2.185 -1.276 -3.312
C -0.631 -1.342 -1.843
C 0.538 1.664 -0.743
N 1.621 1.443 -1.526
H 0.988 0.983 2.551
H -0.422 -0.287 -1.937
C 0.108 -2.133 -0.958
H 2.115 3.156 2.488
O -0.254 2.561 -0.977
C 0.757 1.676 1.735
H 2.173 0.612 -1.417
C -1.115 0.439 0.724
C 0.395 0.780 0.504
H -1.256 -0.634 0.829
H 1.701 3.375 0.786
C -1.163 -4.067 -1.691

### C[C@H]1[C@@H](Cl)CN[C@H]1Cl, C5H9Cl2N

Vibrational wavenumbers, cm⁻¹: 44, 163, 201, 225, 263, 335, 375, 388, 468, 578, 620, 676, 755, 836, 879, 942, 988, 1009, 1039, 1081, 1136, 1166, 1175, 1235, 1265, 1269, 1294, 1312, 1347, 1360, 1396, 1423, 1457, 1498, 1508, 1521, 3041, 3044, 3052, 3114, 3122, 3133, 3146, 3158, 3574
Zero-point energy: 368.5 kJ/mol
Entropy at 298.15 K (vibrations below 60 cm^-1 counted as 60): 375.4 J/(mol K)
Rotational constants (GHz): 1.865, 1.182, 1.053

17
C[C@H]1[C@@H](Cl)CN[C@H]1Cl
H 2.168 -0.716 -0.518
H -0.382 0.812 2.118
C 1.341 -0.993 -1.165
H 1.549 -0.620 -2.168
Cl 0.840 -1.504 1.796
H -1.357 2.273 0.467
H -0.763 -0.720 -1.350
C -0.080 1.101 -0.614
H -1.171 -1.655 0.664
C -0.448 -0.851 0.742
H -2.030 0.220 1.821
C -1.063 0.413 1.363
H -0.177 1.580 -1.582
Cl 1.460 1.851 0.083
C 0.033 -0.419 -0.665
H 1.286 -2.079 -1.208
N -1.206 1.308 0.215

### C[C@@H]1[C@@H](Cl)CN[C@H]1Cl, C5H9Cl2N

Vibrational wavenumbers, cm⁻¹: 26, 171, 183, 229, 260, 306, 363, 391, 415, 528, 648, 688, 782, 839, 899, 930, 1008, 1017, 1068, 1092, 1127, 1146, 1180, 1228, 1245, 1274, 1288, 1318, 1335, 1366, 1398, 1415, 1456, 1506, 1508, 1523, 3022, 3036, 3101, 3106, 3121, 3124, 3129, 3141, 3578
Zero-point energy: 367.9 kJ/mol
Entropy at 298.15 K (vibrations below 60 cm^-1 counted as 60): 378.6 J/(mol K)
Rotational constants (GHz): 1.990, 0.946, 0.871

17
C[C@@H]1[C@@H](Cl)CN[C@H]1Cl
H 1.207 -1.668 0.454
H -1.487 0.599 1.695
Cl -0.926 -2.265 1.227
H -1.123 -0.839 -0.971
C 0.329 -1.051 0.609
H 0.715 -0.300 2.477
H 1.760 0.045 -1.471
C -0.199 -0.360 -0.658
H 0.987 -1.398 -2.140
H -0.289 1.911 1.834
H 0.272 1.753 -0.494
Cl -2.031 1.712 -0.831
C -0.518 0.967 1.345
C 0.810 -0.381 -1.794
C -0.509 1.068 -0.172
N 0.561 0.002 1.527
H 0.441 0.204 -2.636

### C[C@H]1[C@H](F)[C@H](Br)c2n[nH]nc2N(C(F)F)[C@@H]1C(F)(F)F, C9H9BrF6N4

Vibrational wavenumbers, cm⁻¹: 10, 30, 51, 62, 71, 99, 103, 127, 145, 168, 207, 234, 248, 249, 277, 325, 329, 336, 362, 394, 411, 435, 513, 531, 533, 546, 568, 602, 610, 670, 679, 711, 733, 765, 792, 842, 884, 906, 988, 999, 1021, 1048, 1074, 1077, 1099, 1133, 1156, 1168, 1188, 1202, 1215, 1221, 1241, 1269, 1285, 1300, 1309, 1319, 1336, 1360, 1369, 1390, 1399, 1412, 1422, 1449, 1456, 1483, 1507, 1519, 1566, 1603, 3039, 3041, 3084, 3100, 3117, 3124, 3156, 3165, 3677
Zero-point energy: 524.3 kJ/mol
Entropy at 298.15 K (vibrations below 60 cm^-1 counted as 60): 578.9 J/(mol K)
Rotational constants (GHz): 0.367, 0.242, 0.218

29
C[C@H]1[C@H](F)[C@H](Br)c2n[nH]nc2N(C(F)F)[C@@H]1C(F)(F)F
C -1.186 1.184 -0.098
F -2.868 -1.773 0.054
F 0.594 -1.579 2.747
C 1.426 0.165 -1.044
N -2.274 1.930 0.090
C -0.096 2.021 -0.377
C 1.276 -0.824 0.110
F -1.686 -1.654 -1.743
H 1.633 2.214 -1.576
H 0.702 -0.067 -1.832
H -2.415 3.958 -0.020
N -1.813 3.158 -0.088
C -0.264 -0.760 2.124
Br 2.538 2.183 0.700
N -0.530 3.282 -0.356
C 1.798 -2.198 -0.305
F 2.685 -0.004 -1.594
F 0.052 0.491 2.469
H -2.936 -0.191 -1.168
H 1.892 -0.450 0.929
C -2.223 -0.888 -0.741
N -1.217 -0.204 -0.048
H 2.848 -2.156 -0.573
H -0.476 -2.019 0.476
C -0.187 -0.978 0.616
C 1.294 1.646 -0.714
H 1.680 -2.898 0.522
F -1.481 -1.013 2.595
H 1.234 -2.578 -1.158

### C[C@H]1[C@@H](F)[C@H](Br)c2n[nH]nc2N(C(F)F)[C@@H]1C(F)(F)F, C9H9BrF6N4

Vibrational wavenumbers, cm⁻¹: 29, 37, 50, 60, 74, 98, 104, 130, 157, 171, 206, 221, 247, 254, 264, 275, 320, 329, 344, 385, 430, 442, 512, 523, 540, 554, 578, 596, 640, 675, 711, 721, 741, 783, 786, 813, 893, 898, 973, 993, 1000, 1037, 1064, 1091, 1107, 1115, 1154, 1161, 1192, 1202, 1212, 1224, 1234, 1279, 1290, 1302, 1318, 1329, 1354, 1357, 1377, 1392, 1406, 1415, 1429, 1451, 1458, 1487, 1511, 1513, 1568, 1610, 3043, 3069, 3079, 3099, 3125, 3126, 3130, 3165, 3682
Zero-point energy: 524.6 kJ/mol
Entropy at 298.15 K (vibrations below 60 cm^-1 counted as 60): 579.6 J/(mol K)
Rotational constants (GHz): 0.375, 0.246, 0.223

29
C[C@H]1[C@@H](F)[C@H](Br)c2n[nH]nc2N(C(F)F)[C@@H]1C(F)(F)F
N -0.283 -1.177 -0.156
C 1.246 0.886 -0.207
H 2.655 1.958 -1.463
H 1.739 -1.203 -0.294
H 1.533 1.441 0.687
C -1.488 -0.670 0.304
Br -0.655 2.963 1.619
C -1.164 1.903 0.051
N -3.147 0.687 0.862
H -4.349 -0.890 1.299
F 0.402 -2.055 -2.135
N -3.445 -0.588 0.985
C -0.291 -2.305 -0.989
C -1.889 0.670 0.418
C 2.412 0.931 -1.193
F 0.412 -0.121 2.467
F 2.502 -0.366 1.986
F -0.359 1.062 -1.973
H 2.162 0.384 -2.101
F 0.349 -3.362 -0.427
C 0.988 -0.591 0.204
C 1.266 -0.796 1.691
H -1.310 -2.590 -1.230
H 3.298 0.480 -0.749
H 0.467 2.649 -1.075
N -2.493 -1.458 0.679
H -1.831 2.564 -0.495
C 0.078 1.668 -0.799
F 1.193 -2.077 2.033